Geometry (calculated, isolated molecules, Å, at the energy minimum):

24
C7H13NO3
H -0.92 1.12 -1.22
H -0.56 -1.05 3.34
O -2.04 -2.14 0.82
H 1.76 -0.19 -0.54
C 1.15 0.54 -1.09
H -2.24 -1.30 3.74
C -1.45 -1.62 3.07
C 1.34 0.32 -2.58
H -2.66 0.32 0.53
C -1.91 0.19 1.31
H -1.27 -2.68 3.18
C -0.54 0.58 0.78
H 1.58 1.96 0.14
C -0.30 0.38 -0.69
H -2.13 0.79 2.18
H 3.29 -0.28 -2.64
H -0.69 -0.60 -0.96
N 2.71 0.44 -3.05
H 3.08 1.33 -2.74
H 0.97 -0.67 -2.85
O 1.62 1.85 -0.82
H 0.73 1.05 -3.12
C -1.84 -1.30 1.66
O 0.32 0.98 1.54

Structure: CC(=O)CC(=O)C[C@H](O)CN

24
C5H8F2N4O4S
N -0.05 1.45 1.35
N -0.11 2.52 -2.74
H -0.44 -1.09 3.22
F -2.67 1.20 -1.96
H 2.23 -0.64 0.89
N -0.62 1.74 0.14
H 0.10 2.75 -1.77
O 0.88 0.27 -2.55
H -0.87 3.07 -3.13
C -1.57 0.45 -1.76
S -0.29 0.94 -2.99
F -1.89 -0.84 -1.97
O 0.66 -2.60 1.46
O 2.50 -1.20 1.62
H 1.76 -2.21 3.16
H -0.83 -1.41 0.27
H 0.88 0.09 3.35
C 1.38 -1.70 2.27
O -0.86 0.75 -4.28
C 0.39 -0.61 2.69
N -0.74 -0.42 0.45
C -0.13 0.15 1.52
C -1.02 0.61 -0.38
H 1.28 -3.26 1.14

Structure: NS(=O)(=O)C(F)(F)c1nnc(CC(O)O)[nH]1

13
C5H3FN2O2
C -1.13 1.05 -0.34
O -1.95 1.79 -0.81
H -0.33 -1.71 0.16
C 1.67 -1.32 -0.23
C 0.18 0.00 1.29
F 0.73 0.74 -1.72
C 0.31 -0.85 0.01
N -0.74 1.00 0.99
O 0.70 -0.18 2.34
H -0.84 -0.50 -1.85
H -1.08 1.64 1.68
C -0.27 0.04 -1.10
N 2.74 -1.70 -0.44

Structure: N#C[C@H]1C(=O)NC(=O)[C@H]1F

13
C5H3FN2O2
O -1.83 1.21 -1.12
C -0.85 0.82 -0.57
C -1.33 -1.62 -0.42
N -2.14 -2.42 -0.25
C 1.08 0.87 0.74
H 0.44 -1.07 1.42
F 1.92 -1.27 0.09
H 0.20 -0.76 -1.56
O 2.02 1.33 1.33
H -0.05 2.57 0.26
C 0.79 -0.62 0.49
C -0.29 -0.62 -0.59
N 0.04 1.57 0.17

Structure: N#C[C@H]1C(=O)NC(=O)[C@@H]1F

32
C11H17N2OP
C 1.88 -3.82 -0.90
H 1.86 2.91 -1.58
H -0.71 -2.75 -0.04
N 0.44 4.27 -1.00
P 1.59 -2.08 -0.39
C -2.66 0.10 -1.16
C -0.77 2.15 0.40
C -1.10 -0.33 0.62
H -3.55 0.06 -0.54
H -1.04 1.03 2.20
H 0.27 -3.08 1.41
N -0.31 -1.10 1.25
H 1.84 -4.51 -0.06
C 0.06 -2.35 0.62
H -2.22 3.64 0.96
C 2.81 -1.97 0.98
C 0.96 3.04 -1.01
C -0.68 4.45 -0.30
H -2.49 1.20 1.22
H 2.87 -3.90 -1.37
H 2.75 -2.83 1.65
C 0.40 1.96 -0.33
H -2.87 -0.35 -2.12
H 2.62 -1.06 1.55
H -2.35 1.13 -1.31
C -1.42 1.03 1.18
H 0.87 0.99 -0.39
H 3.82 -1.91 0.57
C -1.31 3.43 0.41
O -1.61 -0.68 -0.59
H -1.10 5.45 -0.30
H 1.14 -4.12 -1.64

Structure: CO/C(Cc1ccncc1)=N\CP(C)C

48
C15H28O3SSi
H -1.71 -3.06 0.76
H -3.31 -0.95 -0.76
C -0.50 -0.41 0.54
H -0.95 -1.49 2.33
H 0.02 5.87 -0.48
H -2.31 2.07 1.94
H -0.87 -1.15 -1.44
H 1.13 -2.08 -3.69
H 2.96 -0.40 0.51
C -0.71 3.42 0.18
H 3.02 -3.92 -1.94
O -0.35 4.44 0.98
C -0.46 2.09 0.84
H 4.26 -2.67 -2.00
H -0.95 2.76 2.83
H 0.06 0.54 3.09
C -1.27 -0.57 1.85
C -1.24 1.96 2.15
H -0.21 1.04 -1.03
H -4.04 -2.26 0.17
H -1.58 0.50 3.70
H -1.63 5.87 0.17
C -0.99 0.60 2.79
O -1.17 3.58 -0.92
C 2.77 -0.19 -0.54
C -0.69 -1.58 -0.45
Si 2.07 -1.68 -1.42
O 0.89 -2.89 0.78
H 0.29 -3.32 -1.16
H 2.44 -0.90 -3.74
H 2.11 0.68 -0.60
H 0.85 -0.41 -3.18
H 3.73 0.09 -1.00
C 0.57 -2.44 -0.56
C -1.91 -2.45 -0.13
H 0.61 2.06 1.08
C 3.38 -3.01 -1.45
C -0.79 0.94 -0.11
H -0.28 6.44 1.18
S -3.08 -0.67 1.62
C 1.58 -1.23 -3.17
C -0.58 5.74 0.42
H -1.84 1.00 -0.40
H 3.71 -3.28 -0.45
H 1.61 -3.52 0.72
H -2.07 -3.14 -0.96
C -3.16 -1.63 0.08
H 0.55 -0.41 0.85

Structure: COC(=O)[C@H]1CC[C@H]2SCC[C@H]([C@H](O)[Si](C)(C)C)[C@H]2C1